Conformers of NS(=O)(=O)[C@]1(C(=O)c2nnsn2)OC[C@H]2NCCC[C@H]2[C@@H]1C(F)F (computed, isolated molecules, atoms numbered as in the SMILES, hydrogens last, from a machine-learned potential, ±0.1 kcal/mol)

conformer: shape | relative energy (kcal/mol)
- 1: H25-N1-S2-O3 -40°; N1-S2-C5-C6 78°; S2-C5-C6-O7 98°; C5-C6-C8-N9 -123°; C20-C21-C22-F23 -31°; S2 on C5 axial; C6 on C5 equatorial; N16 on C15 axial; C19 on C20 equatorial; C22 on C21 equatorial; C14 on C15 equatorial; C21 on C20 axial; hydrogen bond N1-H···N12 2.07 Å | 0.00
- 2: H25-N1-S2-O3 -32°; N1-S2-C5-C6 -54°; S2-C5-C6-O7 8°; C5-C6-C8-N9 167°; C20-C21-C22-F23 65°; S2 on C5 axial; C6 on C5 equatorial; N16 on C15 axial; C19 on C20 equatorial; C22 on C21 equatorial; C14 on C15 equatorial; C21 on C20 axial | 0.99
- 3: H25-N1-S2-O3 35°; N1-S2-C5-C6 107°; S2-C5-C6-O7 125°; C5-C6-C8-N9 8°; C20-C21-C22-F23 88°; S2 on C5 axial; C6 on C5 equatorial; N16 on C15 axial; C19 on C20 equatorial; C22 on C21 equatorial; C14 on C15 equatorial; C21 on C20 axial; hydrogen bond N1-H···N9 2.22 Å | 1.42
- 4: H25-N1-S2-O3 155°; N1-S2-C5-C6 52°; S2-C5-C6-O7 2°; C5-C6-C8-N9 -10°; C20-C21-C22-F23 72° | 5.71
- 5: H25-N1-S2-O3 130°; N1-S2-C5-C6 172°; S2-C5-C6-O7 12°; C5-C6-C8-N9 -21°; C20-C21-C22-F23 66°; S2 on C5 axial; C6 on C5 equatorial; N16 on C15 axial; C19 on C20 equatorial; C22 on C21 equatorial; C14 on C15 equatorial; C21 on C20 axial; hydrogen bond N16-H···N9 2.29 Å | 6.20